## Proton affinities of C=CC(CN)OC(C)=N (calculated, gas phase, 298.15 K, machine-learned potential, ±2 kJ/mol)

ion formed: atom | proton affinity (kJ/mol)
C=CC(CN)OC(C)=[NH2+]: N | 988.9
C=CC(C[NH3+])OC(C)=N: N | 976.8